Heats of reaction (computed, gas phase, 298.15 K, machine-learned potential, ±0.7 kcal/mol)

reaction,ΔH (kcal/mol),Gibbs energy of reaction (kcal/mol)
C#CC=CCOC(C=C)S(C)(=O)=O + C -> C#CC=CCOCS(C)(=O)=O + C=CC,6.4,3.7
C#CC=CCOC(C=C)S(C)(=O)=O + C -> C#CC=C + C=CC(OCC)S(C)(=O)=O,4.4,1.6
C#CC=CCOC(C=C)S(C)(=O)=O + [H][H] -> C#CC=CCOC(CC)S(C)(=O)=O,-30.5,-22.3
C#CC=CCOC(C=C)S(C)(=O)=O + ClCl -> C#CC=CCOC(C=C)S(=O)(=O)CCl + Cl,-20.5,-19.8
CC(=O)C(N)C(=O)OCC(N)=O + C#N -> CC(O)(C#N)C(N)C(=O)OCC(N)=O,-11.1,1.4
CC(=O)C(N)C(=O)OCC(N)=O + ClCl -> CC(=O)C(N)(Cl)C(=O)OCC(N)=O + Cl,-27.5,-26.8
CC(=O)C(N)C(=O)OCC(N)=O + [H][H] -> CC(O)C(N)C(=O)OCC(N)=O,-15.9,-6.5
CC(=O)C(N)C(=O)OCC(N)=O + O -> CC(=O)C(N)C(=O)OCC(=O)O + N,4.0,4.1
CC(=O)OCNC(=O)OCO + ClCl -> CC(=O)OCNC(=O)OC(O)Cl + Cl,-30.0,-29.1
CC(=O)OCNC(=O)OCO -> CC(=O)OCNC(=O)OC=O + [H][H],14.2,4.8
CC(=O)OCNC(=O)OCO + C -> CC + O=COCNC(=O)OCO,12.6,11.8
CC(=O)OCNC(=O)OCO + O -> CC(=O)O + O=C(NCO)OCO,2.9,1.2
C=CC(CC(C=C)[N+](=O)[O-])c1ccc(F)cc1 + BrBr -> C=CC(CC(C(Br)CBr)[N+](=O)[O-])c1ccc(F)cc1,-26.0,-13.7
C=CC(CC(C=C)[N+](=O)[O-])c1ccc(F)cc1 + ClCl -> C=CC(c1ccc(F)cc1)C(Cl)C(C=C)[N+](=O)[O-] + Cl,-26.9,-26.2
C=CC(CC(C=C)[N+](=O)[O-])c1ccc(F)cc1 + Br -> C=CC(CC(C(C)Br)[N+](=O)[O-])c1ccc(F)cc1,-17.9,-6.6
C=CC(CC(C=C)[N+](=O)[O-])c1ccc(F)cc1 + [H][H] -> C=CC(CC(CC)[N+](=O)[O-])c1ccc(F)cc1,-32.0,-23.6
C[Si](C)(C)c1ccsn1 + ClCl -> C[Si](C)(C)c1nscc1Cl + Cl,-27.8,-27.0
C[Si](C)(C)c1ccsn1 + ClCl -> C[Si](C)(C)c1cc(Cl)sn1 + Cl,-25.1,-24.6
C[Si](C)(C)c1ccsn1 + O[N+](=O)[O-] -> C[Si](C)(C)c1nscc1[N+](=O)[O-] + O,-28.1,-26.1
C[Si](C)(C)c1ccsn1 + O[N+](=O)[O-] -> C[Si](C)(C)c1cc([N+](=O)[O-])sn1 + O,-23.8,-22.4
CCCC(=O)C=CCF + Br -> CCCC(=O)CC(Br)CF,-16.5,-5.0
CCCC(=O)C=CCF + C=CC=C -> CCCC(=O)C1CC=CCC1CF,-38.9,-23.5
CCCC(=O)C=CCF + [H][H] -> CCCC(O)C=CCF,-11.9,-3.2
CCCC(=O)C=CCF + ClCl -> O=C(C=CCF)CCCCl + Cl,-29.1,-27.6